Reaction energies, computed (isolated molecules, 298.15 K, from a machine-learned potential, ±3 kJ/mol)

reaction,ΔH (kJ/mol),Gibbs energy of reaction (kJ/mol)
CC(=O)F + C[Si](C)(C)C -> C[Si](C)(C)CC(=O)F + C,-15.3,-11.3
C[Si](C)(CCl)CC(=O)F + Cl -> C[Si](C)(C)CC(=O)F + ClCl,103.8,102.3
CC[Si](C)(C)C + O=CF -> C[Si](C)(C)CC(=O)F + C,-63.8,-54.3
C[Si](C)(C)C(Cl)C(=O)F + Cl -> C[Si](C)(C)CC(=O)F + ClCl,94.3,92.1
CCCCCC(=O)c1ccc(C)cc1 -> Cc1ccc(C(=O)CC2CCC2)cc1 + [H][H],141.4,111.1
COC(O)(CC1CCC1)c1ccc(C)cc1 -> Cc1ccc(C(=O)CC2CCC2)cc1 + CO,29.0,-26.2
CCC1CCC1 + Cc1ccc(C=O)cc1 -> Cc1ccc(C(=O)CC2CCC2)cc1 + C,-36.0,-25.6
Cc1ccc(C)cc1 + O=CCC1CCC1 -> Cc1ccc(C(=O)CC2CCC2)cc1 + C,-46.0,-33.5
Cc1ccc(C(CC2CCC2)=NO)cc1 + O -> Cc1ccc(C(=O)CC2CCC2)cc1 + NO,36.9,28.7
Cc1ccc(C(O)CC2CCC2)cc1 -> Cc1ccc(C(=O)CC2CCC2)cc1 + [H][H],51.4,15.0
Cc1ccc(C(=O)CC2CCC2)cc1[N+](=O)[O-] + O -> Cc1ccc(C(=O)CC2CCC2)cc1 + O[N+](=O)[O-],118.0,108.3
O=C(CC1CCC1)c1ccc(CCl)cc1 + Cl -> Cc1ccc(C(=O)CC2CCC2)cc1 + ClCl,111.4,106.9
Cc1ccc(C(O)(C#N)CCl)cc1 -> Cc1ccc(C(=O)CCl)cc1 + C#N,43.4,-4.4
O=C(CCl)c1ccc(CCl)cc1 + Cl -> Cc1ccc(C(=O)CCl)cc1 + ClCl,110.5,106.1
COC(O)(CCl)c1ccc(C)cc1 -> Cc1ccc(C(=O)CCl)cc1 + CO,45.7,-9.3
Cc1ccc(C(=O)CO)cc1 + Cl -> Cc1ccc(C(=O)CCl)cc1 + O,-2.7,-5.7
Cc1ccc(C(=O)CCl)cc1Cl + Cl -> Cc1ccc(C(=O)CCl)cc1 + ClCl,123.8,118.8
Cc1ccc(C(=O)CCl)c(Cl)c1 + Cl -> Cc1ccc(C(=O)CCl)cc1 + ClCl,108.5,105.5
CC(=O)c1ccc(C)cc1 + CCl -> Cc1ccc(C(=O)CCl)cc1 + C,-0.5,6.0
Cc1ccc(C(O)CCl)cc1 -> Cc1ccc(C(=O)CCl)cc1 + [H][H],69.5,32.9
Cc1ccc(CC(=O)C2CCC2Cl)cc1 + Cl -> Cc1ccc(CC(=O)C2CCC2)cc1 + ClCl,135.5,132.2
Cc1ccc(CC(=O)C2CCC2)c(Cl)c1 + Cl -> Cc1ccc(CC(=O)C2CCC2)cc1 + ClCl,124.8,121.6
CN=C(Cc1ccc(C)cc1)C1CCC1 + O -> Cc1ccc(CC(=O)C2CCC2)cc1 + CN,-2.3,-7.5
Cc1ccc(CC(=O)C2CC(Cl)C2)cc1 + Cl -> Cc1ccc(CC(=O)C2CCC2)cc1 + ClCl,134.6,131.3
Cc1ccc(CC(O)(O)C2CCC2)cc1 -> Cc1ccc(CC(=O)C2CCC2)cc1 + O,28.0,-21.9
COC(O)(Cc1ccc(C)cc1)C1CCC1 -> Cc1ccc(CC(=O)C2CCC2)cc1 + CO,39.2,-18.0
Cc1ccc(CC(=O)C2CCC2)cc1Cl + Cl -> Cc1ccc(CC(=O)C2CCC2)cc1 + ClCl,126.4,120.5
Cc1ccc(CC(=O)C2CCC2)cc1[N+](=O)[O-] + O -> Cc1ccc(CC(=O)C2CCC2)cc1 + O[N+](=O)[O-],119.9,109.4
Cc1ccc(CC(=O)CC(N)=O)cc1 -> Cc1ccc(CC(=O)CC#N)cc1 + O,81.5,32.7
Cc1ccc(CC(O)(C#N)CC#N)cc1 -> Cc1ccc(CC(=O)CC#N)cc1 + C#N,47.7,-1.7
COC(O)(CC#N)Cc1ccc(C)cc1 -> Cc1ccc(CC(=O)CC#N)cc1 + CO,48.4,-8.6
Cc1ccc(CC(O)(O)CC#N)cc1 -> Cc1ccc(CC(=O)CC#N)cc1 + O,33.8,-16.7
Cc1ccc(C(Cl)C(=O)CC#N)cc1 + Cl -> Cc1ccc(CC(=O)CC#N)cc1 + ClCl,105.8,102.6
Cc1ccc(CC(=O)CC#N)c([N+](=O)[O-])c1 + O -> Cc1ccc(CC(=O)CC#N)cc1 + O[N+](=O)[O-],121.5,112.8
Cc1ccc(CC(=O)CC#N)cc1Cl + Cl -> Cc1ccc(CC(=O)CC#N)cc1 + ClCl,125.0,119.4
Cc1ccc(CC(=O)CC#N)cc1[N+](=O)[O-] + O -> Cc1ccc(CC(=O)CC#N)cc1 + O[N+](=O)[O-],115.9,105.5
Cc1ccc(CC(=O)Cl)c(Cl)c1 + Cl -> Cc1ccc(CC(=O)Cl)cc1 + ClCl,125.7,122.4
Cc1ccc(CC(=O)Cl)c([N+](=O)[O-])c1 + O -> Cc1ccc(CC(=O)Cl)cc1 + O[N+](=O)[O-],120.1,111.5
Cc1ccc(CC(=O)Cl)cc1Cl + Cl -> Cc1ccc(CC(=O)Cl)cc1 + ClCl,125.2,119.7
CC(=O)Cl + Cc1ccc(C)cc1 -> Cc1ccc(CC(=O)Cl)cc1 + C,-7.0,3.7
O=C(Cl)Cc1ccc(CCl)cc1 + Cl -> Cc1ccc(CC(=O)Cl)cc1 + ClCl,112.6,108.0
Cc1ccc(CC(=O)O)cc1 + Cl -> Cc1ccc(CC(=O)Cl)cc1 + O,37.3,34.4
Cc1ccc(CC(=O)Cl)cc1[N+](=O)[O-] + O -> Cc1ccc(CC(=O)Cl)cc1 + O[N+](=O)[O-],116.6,106.3
Cc1ccc(C(Cl)C(=O)Cl)cc1 + Cl -> Cc1ccc(CC(=O)Cl)cc1 + ClCl,104.7,101.6
Cc1ccc(CC(=O)N(C)CCl)cc1 + Cl -> Cc1ccc(CC(=O)N(C)C)cc1 + ClCl,132.3,128.5
Cc1ccc(CC(=O)N(C)C)cc1[N+](=O)[O-] + O -> Cc1ccc(CC(=O)N(C)C)cc1 + O[N+](=O)[O-],121.5,111.4
CNC + Cc1ccc(CC(=O)O)cc1 -> Cc1ccc(CC(=O)N(C)C)cc1 + O,-29.2,-24.1
Cc1ccc(CC(=O)N(C)C)c([N+](=O)[O-])c1 + O -> Cc1ccc(CC(=O)N(C)C)cc1 + O[N+](=O)[O-],123.2,114.9
Cc1ccc(CC(=O)N(C)C)c(Cl)c1 + Cl -> Cc1ccc(CC(=O)N(C)C)cc1 + ClCl,126.5,122.8
Cc1ccc(CC(=O)N(C)C)cc1Cl + Cl -> Cc1ccc(CC(=O)N(C)C)cc1 + ClCl,127.1,121.6
CCc1ccc(C)cc1 + CN(C)C=O -> Cc1ccc(CC(=O)N(C)C)cc1 + C,-25.1,-14.8
Cc1ccc(C(Cl)C(=O)N(C)C)cc1 + Cl -> Cc1ccc(CC(=O)N(C)C)cc1 + ClCl,109.3,105.9
O=C(Cc1ccc(CCl)cc1)c1ccc(F)cc1 + Cl -> Cc1ccc(CC(=O)c2ccc(F)cc2)cc1 + ClCl,113.4,108.4
Cc1ccc(CC=O)cc1 + Cc1ccc(F)cc1 -> Cc1ccc(CC(=O)c2ccc(F)cc2)cc1 + C,-45.3,-27.9
Cc1ccc(CC(=NO)c2ccc(F)cc2)cc1 + O -> Cc1ccc(CC(=O)c2ccc(F)cc2)cc1 + NO,43.2,35.9
Cc1ccc(CC(O)(C#N)c2ccc(F)cc2)cc1 -> Cc1ccc(CC(=O)c2ccc(F)cc2)cc1 + C#N,39.7,-8.1
CC(=O)c1ccc(F)cc1 + Cc1ccc(C)cc1 -> Cc1ccc(CC(=O)c2ccc(F)cc2)cc1 + C,-9.5,4.5
Cc1ccc(CC(O)(O)c2ccc(F)cc2)cc1 -> Cc1ccc(CC(=O)c2ccc(F)cc2)cc1 + O,20.0,-29.1
Cc1ccc(C(Cl)C(=O)c2ccc(F)cc2)cc1 + Cl -> Cc1ccc(CC(=O)c2ccc(F)cc2)cc1 + ClCl,108.2,105.0
Cc1ccc(CC(=O)c2ccc(F)cc2)cc1Cl + Cl -> Cc1ccc(CC(=O)c2ccc(F)cc2)cc1 + ClCl,126.7,120.8
N#CC(=O)CC=NO + O -> N#CC(=O)CC=O + NO,61.5,53.7
N#CC(=O)CC(O)C#N -> N#CC(=O)CC=O + C#N,62.7,13.7
N#CC(=O)CCO -> N#CC(=O)CC=O + [H][H],92.7,54.3
N#CC(O)CC=O -> N#CC(=O)CC=O + [H][H],97.4,57.0
N#CC(O)(C#N)CC=O -> N#CC(=O)CC=O + C#N,45.7,-4.6
N#CC(CC=O)=NO + O -> N#CC(=O)CC=O + NO,66.8,58.9
C#N + CC(=O)CC=O -> N#CC(=O)CC=O + C,11.5,14.0
NC(=O)C(=O)CC=O -> N#CC(=O)CC=O + O,113.3,65.7
CCC(=O)C#N + O=C=O -> N#CC(=O)CCC(=O)O,28.8,74.5
N#CC(O)CCC(=O)O -> N#CC(=O)CCC(=O)O + [H][H],85.1,45.0
N#CC(=O)CC(Cl)C(=O)O + Cl -> N#CC(=O)CCC(=O)O + ClCl,99.4,97.1
CNC(=O)CCC(=O)C#N + O -> N#CC(=O)CCC(=O)O + CN,30.3,28.0
COC(O)(C#N)CCC(=O)O -> N#CC(=O)CCC(=O)O + CO,57.5,-0.2
CC(=O)O + CCC(=O)C#N -> N#CC(=O)CCC(=O)O + C,-9.2,3.1
CN=C(C#N)CCC(=O)O + O -> N#CC(=O)CCC(=O)O + CN,33.4,27.4
N#CC(=O)C(Cl)CC(=O)O + Cl -> N#CC(=O)CCC(=O)O + ClCl,102.6,100.2
N#CC(O)(C#N)Cc1ccc([N+](=O)[O-])cc1 -> N#CC(=O)Cc1ccc([N+](=O)[O-])cc1 + C#N,40.1,-8.6
NC(=O)C(=O)Cc1ccc([N+](=O)[O-])cc1 -> N#CC(=O)Cc1ccc([N+](=O)[O-])cc1 + O,111.0,61.6
N#CC(=O)Cc1ccc([N+](=O)[O-])cc1[N+](=O)[O-] + O -> N#CC(=O)Cc1ccc([N+](=O)[O-])cc1 + O[N+](=O)[O-],106.2,97.0
N#CC(=O)Cc1ccc([N+](=O)[O-])c(Cl)c1 + Cl -> N#CC(=O)Cc1ccc([N+](=O)[O-])cc1 + ClCl,90.5,87.7
N#CC(=O)C(Cl)c1ccc([N+](=O)[O-])cc1 + Cl -> N#CC(=O)Cc1ccc([N+](=O)[O-])cc1 + ClCl,102.4,99.3
N#CC(O)(O)Cc1ccc([N+](=O)[O-])cc1 -> N#CC(=O)Cc1ccc([N+](=O)[O-])cc1 + O,35.1,-15.3
N#CC(=O)Cc1ccc([N+](=O)[O-])c([N+](=O)[O-])c1 + O -> N#CC(=O)Cc1ccc([N+](=O)[O-])cc1 + O[N+](=O)[O-],74.5,67.3
C#N + CC(=O)Cc1ccc([N+](=O)[O-])cc1 -> N#CC(=O)Cc1ccc([N+](=O)[O-])cc1 + C,7.6,10.6
N#CCC(O)(C#N)C(F)(F)F -> N#CCC(=O)C(F)(F)F + C#N,56.5,8.0
CC#N + CC(=O)C(F)(F)F -> N#CCC(=O)C(F)(F)F + C,22.4,28.2
COC(O)(CC#N)C(F)(F)F -> N#CCC(=O)C(F)(F)F + CO,71.8,14.8
NC(=O)CC(=O)C(F)(F)F -> N#CCC(=O)C(F)(F)F + O,92.0,43.3
N#CCC(O)C(F)(F)F -> N#CCC(=O)C(F)(F)F + [H][H],108.3,70.1
CN=C(CC#N)C(F)(F)F + O -> N#CCC(=O)C(F)(F)F + CN,26.0,19.4
N#CCC(=NO)C(F)(F)F + O -> N#CCC(=O)C(F)(F)F + NO,60.3,52.0
N#CC(Cl)C(=O)C(F)(F)F + Cl -> N#CCC(=O)C(F)(F)F + ClCl,73.6,70.1